Calculated reaction thermochemistry (isolated molecules, 298.15 K, ±3 kJ/mol):

reaction: type; heat of reaction (kJ/mol)
- C=Cc1cc(S)cc(C(C)=O)n1 + 1,3-butadiene, C=CC=C -> CC(=O)c1cc(S)cc(C2CC=CCC2)n1: Diels-Alder reaction with 1,3-butadiene; -160
- C=Cc1cc(S)cc(C(C)=O)n1 + water, O -> CC(=O)c1cc(S)cc(C(C)O)n1: addition of water to the C=C bond; -46
- C=Cc1cc(S)cc(C(C)=O)n1 + hydrogen, [H][H] -> C=Cc1cc(S)cc(C(C)O)n1: hydrogenation of the C=O bond; -60
- C=Cc1cc(S)cc(C(C)=O)n1 + hydrogen bromide, Br -> CC(=O)c1cc(S)cc(C(C)Br)n1: addition of hydrogen bromide to the C=C bond; -66
- N#Cc1ccc(CCCBr)cc1 + chlorine, ClCl -> N#Cc1ccc(CCCBr)cc1Cl + hydrogen chloride, Cl: chlorination of the aromatic ring; -115
- N#Cc1ccc(CCCBr)cc1 + chlorine, ClCl -> N#Cc1ccc(CCC(Cl)Br)cc1 + hydrogen chloride, Cl: chlorination of a saturated carbon; -110
- N#Cc1ccc(CCCBr)cc1 + chlorine, ClCl -> N#Cc1ccc(C(Cl)CCBr)cc1 + hydrogen chloride, Cl: chlorination of a saturated carbon; -120
- N#Cc1ccc(CCCBr)cc1 -> C=CCc1ccc(C#N)cc1 + hydrogen bromide, Br: loss of hydrogen bromide; 75
- C#CC=CC(=O)CCC + hydrogen, [H][H] -> C#CC=CC(O)CCC: hydrogenation of the C=O bond; -51
- C#CC=CC(=O)CCC + 1,3-butadiene, C=CC=C -> C#CC1CC=CCC1C(=O)CCC: Diels-Alder reaction with 1,3-butadiene; -154
- C#CC=CC(=O)CCC + hydrogen chloride, Cl -> C#CCC(Cl)C(=O)CCC: addition of hydrogen chloride to the C=C bond; -41
- C#CC=CC(=O)CCC + hydrogen, [H][H] -> C#CCCC(=O)CCC: hydrogenation of the C=C bond; -112